Computed effects of one substituent (gas phase):

**Length of the C#C bond**

substituent: molecule, length of the C#C bond (Å)
ethynyl: C#CCC#CC, 1.205
acetoxy: CC#CCOC(C)=O, 1.205
bromo: CC#CCBr, 1.206
vinyl: C=CCC#CC, 1.206
methyl: CC#CCC, 1.206
methylthio: CC#CCSC, 1.206
carbamoyl: CC#CCC(N)=O, 1.207
hydroxymethyl: CC#CCCO, 1.207

**Length of the C-C bond**

substituent: molecule, length of the C-C bond (Å)
formyl: C=CCCC=O, 1.525
methoxycarbonyl: C=CCCC(=O)OC, 1.525
ethyl: C=CCCCC, 1.527
cyanomethyl: C=CCCCC#N, 1.529
propargyl: C#CCCCC=C, 1.529
acetamido: C=CCCNC(C)=O, 1.530
2-oxopropyl: C=CCCCC(C)=O, 1.532
silyl: C=CCC[SiH3], 1.536

**Length of the C=O bond**

substituent: molecule, length of the C=O bond (Å)
methylsulfonyl: CS(=O)(=O)CC(=O)COO, 1.208
trifluoromethyl: O=C(COO)CC(F)(F)F, 1.208
chloro: O=C(CCl)COO, 1.209
vinyl: C=CCC(=O)COO, 1.211
phenyl: O=C(COO)Cc1ccccc1, 1.211
H: CC(=O)COO, 1.211
cyclopropyl: O=C(COO)CC1CC1, 1.212
isopropyl: CC(C)CC(=O)COO, 1.213